Electron affinities of radicals (computed, isolated molecules, 298.15 K, from a machine-learned potential, ±0.5 kcal/mol)

| radical | anion | electron affinity (kcal/mol) |
| --- | --- | --- |
| [NH]C(=O)NC(N)=S | [NH-]C(=O)NC(N)=S | 86.3 |
| NC(=O)[N]C(N)=S | NC(=O)[N-]C(N)=S | 66.8 |
| [NH]C(=S)NC(N)=O | [NH-]C(=S)NC(N)=O | 78.9 |
| [NH]Cc1cc(N)on1 | [NH-]Cc1cc(N)on1 | 25.1 |
| [NH]c1cc(CN)no1 | [NH-]c1cc(CN)no1 | 49.7 |
| COC(=O)[CH]NCO | COC(=O)[CH-]NCO | 35.9 |
| COC(=O)C[N]CO | COC(=O)C[N-]CO | 37.2 |
| COC(=O)CNC[O] | COC(=O)CNC[O-] | 51.7 |